**Computed bond dissociation enthalpies (isolated molecules, 298.15 K, some bonds left out, from a machine-learned potential, ±0.6 kcal/mol)**

CC(=O)N(CCO)C1CSCN1

bond: radicals formed | bond dissociation enthalpy (kcal/mol)
C-C: [CH3] + O=[C]N(CCO)C1CSCN1 | 83.4
C-N: C[C]=O + OCC[N]C1CSCN1 | 90.5
C-N: CC(=O)[N]C1CSCN1 + [CH2]CO | 91.0
C-C: [CH2]N(C(C)=O)C1CSCN1 + [CH2]O | 80.3
C-O: [CH2]CN(C(C)=O)C1CSCN1 + [OH] | 95.5
C-N: CC(=O)[N]CCO + [CH]1CSCN1 | 84.4
C-H: [CH2]C(=O)N(CCO)C1CSCN1 + [H] | 98.0
C-H: CC(=O)N([CH]CO)C1CSCN1 + [H] | 93.3
C-H: CC(=O)N(C[CH]O)C1CSCN1 + [H] | 93.0
O-H: CC(=O)N(CC[O])C1CSCN1 + [H] | 105.5
C-H: CC(=O)N(CCO)[C]1CSCN1 + [H] | 88.2
C-H: CC(=O)N(CCO)C1[CH]SCN1 + [H] | 89.3
C-H: CC(=O)N(CCO)C1CS[CH]N1 + [H] | 88.5
N-H: CC(=O)N(CCO)C1CSC[N]1 + [H] | 94.3

CC(=O)N(CO)c1cc(Sc2ncn[nH]2)ns1

C-C: [CH3] + O=[C]N(CO)c1cc(Sc2ncn[nH]2)ns1 | 88.7
C-N: C[C]=O + OC[N]c1cc(Sc2ncn[nH]2)ns1 | 80.9
C-N: CC(=O)[N]c1cc(Sc2ncn[nH]2)ns1 + [CH2]O | 77.0
C-O: [CH2]N(C(C)=O)c1cc(Sc2ncn[nH]2)ns1 + [OH] | 90.5
C-N: CC(=O)[N]CO + [c]1cc(Sc2ncn[nH]2)ns1 | 108.1
C-S: CC(=O)N(CO)c1c[c]ns1 + [S]c1ncn[nH]1 | 80.7
C-S: CC(=O)N(CO)c1cc([S])ns1 + [c]1ncn[nH]1 | 89.5
C-H: [CH2]C(=O)N(CO)c1cc(Sc2ncn[nH]2)ns1 + [H] | 96.8
C-H: CC(=O)N([CH]O)c1cc(Sc2ncn[nH]2)ns1 + [H] | 94.4
O-H: CC(=O)N(C[O])c1cc(Sc2ncn[nH]2)ns1 + [H] | 105.7
C-H: CC(=O)N(CO)c1[c]c(Sc2ncn[nH]2)ns1 + [H] | 114.6
C-H: CC(=O)N(CO)c1cc(Sc2n[c]n[nH]2)ns1 + [H] | 118.6
N-H: CC(=O)N(CO)c1cc(SC2=NC=N[N]2)ns1 + [H] | 101.9

CC(=O)N(CO)c1nnnc2cccnc12

C-C: [CH3] + O=[C]N(CO)c1nnnc2cccnc12 | 88.5
C-N: C[C]=O + OC[N]c1nnnc2cccnc12 | 88.3
C-N: CC(=O)[N]c1nnnc2cccnc12 + [CH2]O | 89.6
C-O: [CH2]N(C(C)=O)c1nnnc2cccnc12 + [OH] | 95.8
C-H: [CH2]C(=O)N(CO)c1nnnc2cccnc12 + [H] | 98.7
C-H: CC(=O)N([CH]O)c1nnnc2cccnc12 + [H] | 97.7
O-H: CC(=O)N(C[O])c1nnnc2cccnc12 + [H] | 109.2
C-H: CC(=O)N(CO)c1nnnc2[c]ccnc12 + [H] | 115.2
C-H: CC(=O)N(CO)c1nnnc2c[c]cnc12 + [H] | 113.6
C-H: CC(=O)N(CO)c1nnnc2cc[c]nc12 + [H] | 107.3

CC(=O)N(O)C(F)(F)c1nnc(CN)n1C(F)F

C-C: [CH3] + NCc1nnc(C(F)(F)N(O)[C]=O)n1C(F)F | 91.3
C-N: C[C]=O + NCc1nnc(C(F)(F)[N]O)n1C(F)F | 76.3
N-O: CC(=O)[N]C(F)(F)c1nnc(CN)n1C(F)F + [OH] | 70.1
C-N: CC(=O)[N]O + NCc1nnc([C](F)F)n1C(F)F | 69.9
C-F: CC(=O)N(O)[C](F)c1nnc(CN)n1C(F)F + [F] | 108.1
C-C: CC(=O)N(O)[C](F)F + NCc1nn[c]n1C(F)F | 108.9
C-C: CC(=O)N(O)C(F)(F)c1nn[c]n1C(F)F + [CH2]N | 106.4
C-N: [CH2]c1nnc(C(F)(F)N(O)C(C)=O)n1C(F)F + [NH2] | 78.1
C-N: CC(=O)N(O)C(F)(F)C1=NN=C(CN)[N]1 + F[CH]F | 91.3
C-F: CC(=O)N(O)C(F)(F)c1nnc(CN)n1[CH]F + [F] | 119.1
C-H: [CH2]C(=O)N(O)C(F)(F)c1nnc(CN)n1C(F)F + [H] | 100.4
O-H: CC(=O)N([O])C(F)(F)c1nnc(CN)n1C(F)F + [H] | 83.5
C-H: CC(=O)N(O)C(F)(F)c1nnc([CH]N)n1C(F)F + [H] | 79.4
N-H: CC(=O)N(O)C(F)(F)c1nnc(C[NH])n1C(F)F + [H] | 101.5
C-H: CC(=O)N(O)C(F)(F)c1nnc(CN)n1[C](F)F + [H] | 106.2

CC(=O)N(c1cnncn1)S(=O)(=O)c1ccccc1NN

C-C: [CH3] + NNc1ccccc1S(=O)(=O)N([C]=O)c1cnncn1 | 89.5
C-N: C[C]=O + NNc1ccccc1S(=O)(=O)[N]c1cnncn1 | 80.5
C-N: CC(=O)[N]S(=O)(=O)c1ccccc1NN + [c]1cnncn1 | 86.4
N-S: CC(=O)[N]c1cnncn1 + NNc1ccccc1[S](=O)=O | 64.9
C-S: CC(=O)N(c1cnncn1)[S](=O)=O + NNc1[c]cccc1 | 89.9
C-N: CC(=O)N(c1cnncn1)S(=O)(=O)c1[c]cccc1 + [NH]N | 89.3
N-N: CC(=O)N(c1cnncn1)S(=O)(=O)c1ccccc1[NH] + [NH2] | 59.8
C-H: [CH2]C(=O)N(c1cnncn1)S(=O)(=O)c1ccccc1NN + [H] | 98.3
C-H: CC(=O)N(c1[c]nncn1)S(=O)(=O)c1ccccc1NN + [H] | 110.6
C-H: CC(=O)N(c1cnn[c]n1)S(=O)(=O)c1ccccc1NN + [H] | 110.5
C-H: CC(=O)N(c1cnncn1)S(=O)(=O)c1[c]cccc1NN + [H] | 113.6
C-H: CC(=O)N(c1cnncn1)S(=O)(=O)c1c[c]ccc1NN + [H] | 114.4
C-H: CC(=O)N(c1cnncn1)S(=O)(=O)c1cc[c]cc1NN + [H] | 112.3
C-H: CC(=O)N(c1cnncn1)S(=O)(=O)c1ccc[c]c1NN + [H] | 114.3
N-H: CC(=O)N(c1cnncn1)S(=O)(=O)c1ccccc1[N]N + [H] | 79.8
N-H: CC(=O)N(c1cnncn1)S(=O)(=O)c1ccccc1N[NH] + [H] | 80.9

CC(=O)N1CC(C(=O)O)CC2(N)NCOC12

C-C: [CH3] + NC12CC(C(=O)O)CN([C]=O)C1OCN2 | 86.9
C-N: C[C]=O + NC12CC(C(=O)O)C[N]C1OCN2 | 91.4
C-C: CC(=O)N1C[CH]CC2(N)NCOC12 + O=[C]O | 89.5
C-O: CC(=O)N1CC([C]=O)CC2(N)NCOC12 + [OH] | 109.6
C-N: CC(=O)N1CC(C(=O)O)C[C]2NCOC21 + [NH2] | 85.3
C-H: [CH2]C(=O)N1CC(C(=O)O)CC2(N)NCOC12 + [H] | 99.0
C-H: CC(=O)N1[CH]C(C(=O)O)CC2(N)NCOC12 + [H] | 95.5
C-H: CC(=O)N1C[C](C(=O)O)CC2(N)NCOC12 + [H] | 91.2
O-H: CC(=O)N1CC(C([O])=O)CC2(N)NCOC12 + [H] | 110.2
C-H: CC(=O)N1CC(C(=O)O)[CH]C2(N)NCOC12 + [H] | 98.9
N-H: CC(=O)N1CC(C(=O)O)CC2([NH])NCOC12 + [H] | 101.8
N-H: CC(=O)N1CC(C(=O)O)CC2(N)[N]COC12 + [H] | 93.7
C-H: CC(=O)N1CC(C(=O)O)CC2(N)N[CH]OC12 + [H] | 93.4
C-H: CC(=O)N1CC(C(=O)O)CC2(N)NCO[C]12 + [H] | 93.4